Reaction thermochemistry (calculated, gas phase, 298.15 K, machine-learned potential, ±0.04 eV)

reaction: ΔH (eV); Gibbs energy of reaction (eV); log10 K
- CC(C)(C)c1cnc([N+](=O)[O-])cn1 + ClCl → CC(C)(C)c1cnc([N+](=O)[O-])c(Cl)n1 + Cl: -1.101; -1.083; 18.3
- CC(C)(C)c1cnc([N+](=O)[O-])cn1 + O[N+](=O)[O-] → CC(C)(C)c1cnc([N+](=O)[O-])c([N+](=O)[O-])n1 + O: -0.841; -0.776; 13.1
- CC(C)(C)c1cnc([N+](=O)[O-])cn1 + ClCl → CC(C)(CCl)c1cnc([N+](=O)[O-])cn1 + Cl: -1.241; -1.206; 20.4
- CC(C)(C)c1cnc([N+](=O)[O-])cn1 + 3 [H][H] → CC(C)(C)c1cnc(N)cn1 + 2 O: -5.132; -4.985; 84.3
- CC(C)c1cnc(-c2ccccc2)cn1 + ClCl → CC(C)c1cnc(-c2cccc(Cl)c2)cn1 + Cl: -1.272; -1.244; 21.0
- CC(C)c1cnc(-c2ccccc2)cn1 + O[N+](=O)[O-] → CC(C)c1cnc(-c2cccc([N+](=O)[O-])c2)cn1 + O: -1.319; -1.251; 21.2
- CC(C)c1cnc(-c2ccccc2)cn1 + O[N+](=O)[O-] → CC(C)c1cnc(-c2ccccc2[N+](=O)[O-])cn1 + O: -1.111; -1.037; 17.5
- CC(C)c1cnc(-c2ccccc2)cn1 + ClCl → CC(C)c1cnc(-c2ccc(Cl)cc2)cn1 + Cl: -1.277; -1.250; 21.1
- CC(C)c1cnc(C(=O)O)cn1 + O[N+](=O)[O-] → CC(C)c1cnc(C(=O)O)c([N+](=O)[O-])n1 + O: -0.885; -0.828; 14.0
- CC(C)c1cnc(C(=O)O)cn1 + ClCl → CC(CCl)c1cnc(C(=O)O)cn1 + Cl: -1.243; -1.209; 20.4
- CC(C)c1cnc(C(=O)O)cn1 + CO → COC(=O)c1cnc(C(C)C)cn1 + O: -0.118; -0.080; 1.3
- CC(C)c1cnc(C(=O)O)cn1 → CC(C)c1cnccn1 + O=C=O: -0.190; -0.666; 11.3